Computed positions (Å), a relaxed molecule. Atoms in the order of the SMILES, hydrogens last

**N#Cc1ccc(/C=C\C(=O)CCC(=O)O)cc1**

atom x y z
N1 4.805 -2.652 -0.414
C2 3.884 -2.126 0.052
C3 2.741 -1.480 0.628
C4 2.127 -2.032 1.756
C5 1.022 -1.407 2.307
C6 0.502 -0.239 1.739
C7 -0.685 0.384 2.338
C8 -1.677 1.033 1.710
C9 -1.882 1.229 0.245
O10 -2.161 2.334 -0.176
C11 -1.873 0.022 -0.668
C12 -2.102 0.410 -2.115
C13 -0.969 1.227 -2.667
O14 0.143 1.287 -2.203
O15 -1.320 1.874 -3.791
C16 1.144 0.319 0.630
C17 2.250 -0.300 0.069
H18 2.520 -2.941 2.188
H19 0.545 -1.834 3.179
H20 -0.743 0.327 3.419
H21 -2.434 1.522 2.312
H22 -0.939 -0.525 -0.546
H23 -2.668 -0.644 -0.323
H24 -3.023 0.975 -2.237
H25 -2.184 -0.483 -2.737
H26 -0.537 2.354 -4.088
H27 0.781 1.238 0.194
H28 2.728 0.128 -0.800